A distorted molecule, calculated positions (Å) and forces (kcal/mol/Å, ±0.2). Atoms in the order of the SMILES, hydrogens last

**C=C[C@H](S/C=C\c1ccc(OC)cc1)[N+](=O)[O-]**

Energy above the relaxed shape: 65.5 kcal/mol

| atom | x (Å) | y (Å) | z (Å) | Fx (kcal/mol/Å) | Fy (kcal/mol/Å) | Fz (kcal/mol/Å) |
| --- | --- | --- | --- | --- | --- | --- |
| C1 | -4.614 | -2.958 | -0.448 | -75.1 | -137.4 | 25.1 |
| C2 | -3.948 | -2.033 | 0.086 | 60.8 | 96.5 | 64.9 |
| C3 | -3.296 | -1.011 | -0.746 | 3.1 | 31.8 | -47.5 |
| S4 | -1.509 | -0.885 | -0.467 | -4.6 | -8.2 | -0.7 |
| C5 | -1.053 | 0.194 | -1.770 | -56.8 | 17.3 | -42.0 |
| C6 | 0.036 | 0.971 | -1.798 | -11.7 | -27.9 | -17.2 |
| C7 | 1.126 | 0.840 | -0.900 | 32.2 | 194.9 | -41.1 |
| C8 | 1.886 | 2.171 | -0.734 | -34.8 | -105.6 | -2.6 |
| C9 | 2.885 | 2.230 | 0.125 | 88.8 | 28.3 | 73.0 |
| C10 | 3.311 | 1.112 | 0.967 | -83.1 | -10.9 | -70.2 |
| O11 | 4.217 | 1.368 | 1.847 | 61.3 | -1.6 | 39.8 |
| C12 | 4.688 | 0.271 | 2.632 | -108.2 | -46.6 | -44.4 |
| C13 | 2.592 | -0.091 | 0.768 | 76.8 | 59.7 | 59.3 |
| C14 | 1.572 | -0.051 | -0.102 | -72.2 | -212.2 | 20.7 |
| N15 | -3.912 | 0.431 | -0.469 | 6.9 | -26.3 | -78.9 |
| O16 | -4.206 | 1.156 | -1.450 | 11.0 | -27.3 | 33.8 |
| O17 | -4.004 | 0.690 | 0.675 | -10.9 | 27.4 | 55.7 |
| H18 | -4.695 | -3.202 | -1.456 | -0.5 | 7.2 | -40.0 |
| H19 | -5.086 | -3.802 | 0.187 | 16.8 | 38.4 | -19.1 |
| H20 | -3.810 | -1.845 | 1.164 | -8.3 | -11.8 | -12.6 |
| H21 | -3.507 | -1.208 | -1.819 | 5.6 | 8.1 | 14.5 |
| H22 | -1.848 | 0.375 | -2.606 | 31.6 | -12.6 | 40.4 |
| H23 | 0.135 | 1.670 | -2.627 | -0.3 | -4.0 | 6.1 |
| H24 | 1.636 | 2.972 | -1.307 | -18.8 | 50.0 | -36.0 |
| H25 | 3.519 | 3.174 | 0.362 | -31.7 | -33.6 | -17.9 |
| H26 | 5.435 | 0.523 | 3.224 | 76.3 | 40.6 | 57.4 |
| H27 | 4.961 | -0.620 | 2.080 | 7.3 | 5.2 | -19.1 |
| H28 | 3.841 | -0.118 | 3.232 | 8.1 | 11.3 | 2.2 |
| H29 | 2.780 | -0.878 | 1.462 | -3.3 | -17.4 | -3.3 |
| H30 | 0.988 | -1.163 | -0.143 | 33.5 | 66.7 | -0.2 |

Bond to hydrogen, length, relaxed length, force on H away from its neighbour:
C1–H18 1.040 1.081 37.1
C1–H19 1.157 1.081 -45.4
C2–H20 1.103 1.081 -15.4
C3–H21 1.111 1.085 -16.5
C5–H22 1.168 1.083 -52.4
C6–H23 1.089 1.084 -7.2
C8–H24 1.016 1.082 64.3
C9–H25 1.162 1.080 -48.3
C12–H26 0.986 1.085 102.7
C12–H27 1.083 1.091 7.3
C12–H28 1.108 1.091 -9.0
C13–H29 1.066 1.078 10.1
C14–H30 1.257 1.081 -74.6